**Enthalpies of isomers of C7H6F3NO (computed, gas phase, 298.15 K, from a machine-learned potential, ±2 kJ/mol)**

| isomer | relative enthalpy (kJ/mol) |
| --- | --- |
| Cc1ccncc1OC(F)(F)F | 0.0 |
| FC(F)(F)c1nc(C2CC2)co1 | 134.1 |
| CC#C[C@@](O)(C#N)CC(F)(F)F | 197.1 |